## Electron affinities of radicals (calculated, isolated molecules, 298.15 K, ±0.02 eV)

radical                  anion                     electron affinity (eV)
C=C[C](C=O)CC(C=C)C(F)F  C=C[C-](C=O)CC(C=C)C(F)F  2.244
C[C]1CC(O)OC1=O          C[C-]1CC(O)OC1=O          1.755
[NH]CCNc1cccc(C=O)c1     [NH-]CCNc1cccc(C=O)c1     1.571
NCC[N]c1cccc(C=O)c1      NCC[N-]c1cccc(C=O)c1      2.181